## Computed vibrations (gas phase, harmonic)

### C[S@](=O)C(=O)/C=C/[C@H](O)C1CC1, C8H12O3S

Frequencies (harmonic, cm-1): 24, 35, 58, 81, 138, 153, 198, 208, 213, 233, 280, 283, 312, 334, 363, 399, 467, 517, 580, 661, 687, 712, 780, 841, 843, 907, 929, 954, 959, 979, 1012, 1034, 1054, 1084, 1098, 1137, 1145, 1169, 1195, 1203, 1220, 1240, 1296, 1316, 1326, 1346, 1405, 1433, 1461, 1473, 1475, 1517, 1680, 1728, 2965, 3053, 3141, 3151, 3159, 3169, 3178, 3188, 3200, 3232, 3246, 3840
Zero-point energy: 501 kJ/mol
Entropy at 298.15 K (vibrations below 60 cm^-1 counted as 60): 488.4 J/(mol K)
Rotational constants (GHz): 1.588, 0.387, 0.331

### C[S@](=O)C(=O)/C=C/[C@@H](O)C1CC1, C8H12O3S

Frequencies (harmonic, cm-1): 24, 34, 57, 80, 145, 153, 190, 207, 220, 233, 281, 282, 312, 334, 367, 390, 468, 518, 598, 639, 693, 715, 779, 839, 842, 906, 930, 954, 959, 979, 1009, 1039, 1054, 1084, 1098, 1137, 1145, 1170, 1195, 1203, 1220, 1240, 1295, 1316, 1326, 1344, 1405, 1434, 1461, 1473, 1474, 1517, 1681, 1728, 2961, 3053, 3140, 3151, 3159, 3170, 3179, 3188, 3199, 3232, 3246, 3839
Zero-point energy: 501 kJ/mol
Entropy at 298.15 K (vibrations below 60 cm^-1 counted as 60): 488.2 J/(mol K)
Rotational constants (GHz): 1.504, 0.399, 0.336

### C[S@](=O)C(=O)/C=C\[C@@H](O)C1CC1, C8H12O3S

Frequencies (harmonic, cm-1): 52, 72, 74, 93, 162, 178, 180, 219, 252, 277, 299, 320, 363, 385, 415, 463, 525, 579, 678, 702, 722, 788, 791, 823, 846, 863, 913, 961, 962, 980, 998, 1021, 1039, 1056, 1066, 1086, 1090, 1136, 1170, 1204, 1222, 1240, 1314, 1332, 1342, 1405, 1413, 1456, 1467, 1472, 1485, 1528, 1686, 1772, 3027, 3056, 3148, 3150, 3154, 3158, 3169, 3174, 3175, 3234, 3248, 3448
Zero-point energy: 503 kJ/mol
Entropy at 298.15 K (vibrations below 60 cm^-1 counted as 60): 469.4 J/(mol K)
Rotational constants (GHz): 1.411, 0.581, 0.498

### C[S@](=O)C(=O)/C=C/[C@@H](O)CCO, C7H12O4S

Frequencies (harmonic, cm-1): 18, 34, 47, 89, 107, 143, 206, 208, 223, 229, 259, 262, 288, 321, 370, 386, 404, 448, 543, 562, 625, 683, 698, 787, 856, 881, 907, 937, 954, 975, 992, 1024, 1048, 1082, 1105, 1122, 1141, 1218, 1247, 1281, 1305, 1308, 1325, 1328, 1375, 1390, 1452, 1457, 1466, 1472, 1475, 1528, 1675, 1749, 3024, 3030, 3047, 3051, 3068, 3105, 3141, 3157, 3166, 3217, 3749, 3860
Zero-point energy: 500 kJ/mol
Entropy at 298.15 K (vibrations below 60 cm^-1 counted as 60): 495.6 J/(mol K)
Rotational constants (GHz): 1.494, 0.376, 0.355

### C[S@](=O)C(=O)/C=C\[C@H](O)CCO, C7H12O4S

Frequencies (harmonic, cm-1): 28, 38, 76, 113, 135, 154, 164, 196, 218, 236, 242, 281, 326, 349, 354, 391, 409, 443, 517, 523, 579, 682, 696, 782, 806, 849, 905, 954, 976, 992, 1029, 1034, 1078, 1082, 1108, 1110, 1126, 1202, 1217, 1262, 1283, 1326, 1350, 1386, 1391, 1412, 1433, 1457, 1459, 1474, 1483, 1512, 1668, 1733, 3014, 3027, 3050, 3066, 3084, 3098, 3156, 3159, 3170, 3198, 3797, 3839
Zero-point energy: 501 kJ/mol
Entropy at 298.15 K (vibrations below 60 cm^-1 counted as 60): 490.7 J/(mol K)
Rotational constants (GHz): 1.352, 0.452, 0.375

### C[S@](=O)C(=O)/C=C\[C@@H](O)CCO, C7H12O4S

Frequencies (harmonic, cm-1): 31, 36, 45, 96, 127, 150, 187, 206, 218, 247, 263, 287, 324, 337, 364, 390, 409, 455, 513, 546, 579, 678, 691, 780, 828, 872, 917, 954, 974, 976, 1021, 1030, 1054, 1099, 1108, 1123, 1125, 1204, 1226, 1251, 1303, 1315, 1324, 1340, 1378, 1412, 1447, 1458, 1464, 1475, 1476, 1529, 1655, 1732, 3012, 3023, 3049, 3053, 3073, 3115, 3158, 3168, 3168, 3208, 3769, 3863
Zero-point energy: 501 kJ/mol
Entropy at 298.15 K (vibrations below 60 cm^-1 counted as 60): 492.2 J/(mol K)
Rotational constants (GHz): 1.881, 0.347, 0.322